# Calculated electron affinities of radicals (isolated molecules, 298.15 K, machine-learned potential, ±2 kJ/mol)

radical	anion	electron affinity (kJ/mol)
CCC1CCC=C1C([NH])=O	CCC1CCC=C1C([NH-])=O	280.0